Geometry (calculated, gas phase, Å, at the energy minimum)

19
C5H10N2OS
N 0.80 -0.27 -0.25
H 3.87 -0.02 -0.10
H 0.92 -1.26 -0.35
H -2.92 -1.89 -0.02
C 3.07 -0.20 0.61
C -1.32 0.95 0.17
H -0.06 1.07 -1.61
S -1.36 -0.96 -1.67
H -0.74 1.48 0.93
C -0.38 0.33 -0.88
H -1.51 -0.70 1.32
O 1.77 1.74 0.10
H -1.98 1.65 -0.33
N -2.11 -0.11 0.76
C 1.84 0.52 0.13
C -2.65 -0.88 -0.33
H -3.52 -0.38 -0.75
H 2.92 -1.28 0.71
H 3.37 0.21 1.57
SMILES: CC(=O)N[C@@H]1CNCS1

37
C13H19N3O2
C -1.27 2.23 -1.91
N 0.97 -0.04 2.10
C 0.56 -3.71 -0.19
C 0.64 1.10 4.22
C -1.93 0.65 -0.10
H 1.05 0.77 5.17
H -0.37 0.72 4.11
H -0.71 2.85 -1.21
H -2.96 1.01 -0.14
O 0.85 1.17 -0.55
O 2.76 0.85 3.14
H 0.60 -4.73 0.16
H -1.63 -0.05 -3.47
C -1.29 0.77 -1.48
H -2.31 -1.04 -2.16
C 1.01 -1.52 0.17
C -2.12 -0.02 -2.49
C 1.75 -0.47 0.95
H 2.68 -0.90 1.33
H 0.60 0.38 -2.44
C 0.35 -1.17 -1.00
H 2.51 1.51 0.55
C 1.56 0.63 3.12
C 0.18 0.27 -1.43
H 2.75 0.34 -0.78
H -0.47 -2.08 -2.78
H -1.39 1.26 0.63
N 1.10 -2.79 0.60
H -1.95 -0.39 0.24
C 2.06 0.68 0.01
H 0.62 2.19 4.22
C -0.07 -2.24 -1.79
N 0.02 -3.51 -1.39
H -0.03 -0.12 2.07
H -2.29 2.61 -1.97
H -3.08 0.47 -2.61
H -0.81 2.34 -2.90
SMILES: CC(=O)N[C@@H]1CO[C@H](C(C)(C)C)c2cncnc21

41
C13H24N2O2
O -0.27 -0.34 -2.63
C 1.91 1.86 2.59
O -1.06 -4.21 -0.34
H 0.74 -3.51 1.58
H 1.69 2.14 3.62
H -0.23 -2.09 2.03
H -3.28 -0.66 -2.54
H -1.94 2.08 -1.06
H -0.36 2.23 -1.83
C -1.74 -1.86 -1.64
H 2.75 0.07 0.69
H 1.84 -0.27 2.97
N -1.18 -1.95 -0.31
H 0.21 -2.32 -2.53
N -0.42 0.98 -0.11
C -0.26 -3.10 1.62
C 1.67 0.08 0.84
C -0.66 -1.70 -2.71
H 1.11 3.21 -0.50
C -1.03 1.53 -1.33
C 1.39 0.45 2.29
C -2.49 -0.54 -1.80
C -0.86 -3.15 0.23
H -1.78 0.93 -3.23
H -0.76 1.49 0.69
H -0.86 -3.73 2.27
H -1.07 -1.93 -3.70
H 0.24 2.97 1.81
H 0.31 0.42 2.49
H 2.64 2.51 -0.02
H 3.00 1.86 2.49
H 1.74 3.87 1.82
C 1.57 2.48 0.17
C -1.43 0.44 -2.32
H -2.35 -2.74 -1.81
H -2.94 -0.22 -0.87
C 1.32 2.88 1.63
H 1.31 -0.93 0.62
H 1.35 0.79 -1.15
C 1.06 1.07 -0.14
H -0.88 -1.08 0.10
SMILES: CC(=O)N[C@@H]1CO[C@H](CNC2CCCCC2)C1

32
C9H16F3NO2Si
C 1.54 -1.16 0.16
N -1.19 -0.58 -1.57
C 0.25 0.85 -3.02
H 0.06 2.48 -0.82
O 1.26 1.37 -2.14
C -0.23 0.77 1.88
H 3.29 1.58 0.12
H -2.15 -2.46 0.66
H -1.67 1.37 -2.01
H 0.69 -1.83 0.13
H -0.64 -1.35 -1.92
H 3.07 1.19 1.83
F -0.44 -1.48 2.55
C 0.32 1.43 -1.02
Si 1.06 0.61 0.51
C -2.18 -0.82 -0.68
C -2.46 -2.27 -0.37
H 0.54 -0.11 -3.46
O -2.79 0.09 -0.14
F -0.93 0.01 4.01
F 1.13 -0.32 3.48
H 2.33 2.64 1.14
H -0.13 1.75 2.35
H -3.53 -2.44 -0.44
C 2.58 1.60 0.94
H -1.24 0.70 1.47
H -1.94 -2.95 -1.04
H 2.22 -1.52 0.93
H 0.00 1.55 -3.82
C -0.78 0.76 -1.89
H 2.07 -1.21 -0.79
C -0.12 -0.25 2.98
SMILES: CC(=O)N[C@@H]1CO[C@@H]1[Si](C)(C)CC(F)(F)F